## Heats of reaction (calculated, gas phase, 298.15 K, from a machine-learned potential, ±0.6 kcal/mol)

reaction: type, heat of reaction (kcal/mol)
CSCOCCN + ClCl (chlorine) -> CSC(Cl)OCCN + Cl (hydrogen chloride): chlorination of a saturated carbon, -30.5
CSCOCCN + OO (hydrogen peroxide) -> CS(=O)COCCN + O (water): oxidation of the sulfur atom with hydrogen peroxide, -49.3
CSCOCCN + C (methane) -> CCOCSC + CN (methylamine): exchange of groups with methane, 4.9
CSCOCCN + ClCl (chlorine) -> CSCOCC(N)Cl + Cl (hydrogen chloride): chlorination of a saturated carbon, -34.8
CSCOCCN + C (methane) -> CCN (ethylamine) + COCSC: exchange of groups with methane, 6.1
CSCOCCO + C (methane) -> CCO (ethanol) + COCSC: exchange of groups with methane, 6.5
CSCOCCO -> C=COCSC + O (water): loss of water, 7.7
CSCOCCO + ClCl (chlorine) -> OCCOCSCCl + Cl (hydrogen chloride): chlorination of a saturated carbon, -27.4
CSCOCCO -> CSCOCC=O + [H][H] (hydrogen): loss of hydrogen from the alcohol, 20.6
CSCOCCO + OO (hydrogen peroxide) -> CS(=O)COCCO + O (water): oxidation of the sulfur atom with hydrogen peroxide, -51.4
CSCOCCO + C (methane) -> CCOCSC + CO (methanol): exchange of groups with methane, 6.5
CSCOCCO + ClCl (chlorine) -> CSCOC(Cl)CO + Cl (hydrogen chloride): chlorination of a saturated carbon, -33.7
CSCOCF + ClCl (chlorine) -> CSC(Cl)OCF + Cl (hydrogen chloride): chlorination of a saturated carbon, -28.4
CSCOCF + ClCl (chlorine) -> CSCOC(F)Cl + Cl (hydrogen chloride): chlorination of a saturated carbon, -29.9
CSCOCF + OO (hydrogen peroxide) -> CS(=O)COCF + O (water): oxidation of the sulfur atom with hydrogen peroxide, -49.4
CSCOCN(C)C + ClCl (chlorine) -> CSCOCN(C)CCl + Cl (hydrogen chloride): chlorination of a saturated carbon, -32.7
CSCOCN(C)C + ClCl (chlorine) -> CN(C)COCSCCl + Cl (hydrogen chloride): chlorination of a saturated carbon, -25.9
CSCOCN(C)C + OO (hydrogen peroxide) -> CN(C)COCS(C)=O + O (water): oxidation of the sulfur atom with hydrogen peroxide, -49.3
CSCOCNC(C)=O + C (methane) -> CC (ethane) + CSCOCNC=O: exchange of groups with methane, 10.4
CSCOCNC(C)=O + ClCl (chlorine) -> CC(=O)NCOCSCCl + Cl (hydrogen chloride): chlorination of a saturated carbon, -24.3
CSCOCNC(C)=O + OO (hydrogen peroxide) -> CC(=O)NCOCS(C)=O + O (water): oxidation of the sulfur atom with hydrogen peroxide, -53.8
CSCOCNC(C)=O + ClCl (chlorine) -> CSC(Cl)OCNC(C)=O + Cl (hydrogen chloride): chlorination of a saturated carbon, -29.4
CSCOCNC(C)=O + O (water) -> CC(=O)O (acetic acid) + CSCOCN: hydrolysis of the C(=O)-N bond, 3.6
CSCOCS + ClCl (chlorine) -> CSCOC(S)Cl + Cl (hydrogen chloride): chlorination of a saturated carbon, -28.8
CSCOCS + OO (hydrogen peroxide) -> CS(=O)COCS + O (water): oxidation of the sulfur atom with hydrogen peroxide, -49.6
CSCOCS + ClCl (chlorine) -> SCOCSCCl + Cl (hydrogen chloride): chlorination of a saturated carbon, -27.3
CSCOCSC + ClCl (chlorine) -> CSCOC(Cl)SC + Cl (hydrogen chloride): chlorination of a saturated carbon, -29.9
CSCOCSC + ClCl (chlorine) -> CSCOCSCCl + Cl (hydrogen chloride): chlorination of a saturated carbon, -26.1
CSCOCSC + OO (hydrogen peroxide) -> CSCOCS(C)=O + O (water): oxidation of the sulfur atom with hydrogen peroxide, -48.4
CSCOCc1ccccc1 + ClCl (chlorine) -> ClCSCOCc1ccccc1 + Cl (hydrogen chloride): chlorination of a saturated carbon, -27.6
CSCOCc1ccccc1 + ClCl (chlorine) -> CSC(Cl)OCc1ccccc1 + Cl (hydrogen chloride): chlorination of a saturated carbon, -29.6
CSCOCc1ccccc1 + ClCl (chlorine) -> CSCOCc1ccccc1Cl + Cl (hydrogen chloride): chlorination of the aromatic ring, -29.4
CSCOCc1ccccc1 + O[N+](=O)[O-] (nitric acid) -> CSCOCc1ccc([N+](=O)[O-])cc1 + O (water): nitration of the aromatic ring with nitric acid, -30.4
CSCOCc1ccccc1 + ClCl (chlorine) -> CSCOCc1cccc(Cl)c1 + Cl (hydrogen chloride): chlorination of the aromatic ring, -29.4
CSCOCc1ccccc1 + OO (hydrogen peroxide) -> CS(=O)COCc1ccccc1 + O (water): oxidation of the sulfur atom with hydrogen peroxide, -50.0
CSCOCc1ccccc1 + C (methane) -> COCSC + Cc1ccccc1 (toluene): exchange of groups with methane, 4.9
CSCOCc1ccccc1 + O[N+](=O)[O-] (nitric acid) -> CSCOCc1ccccc1[N+](=O)[O-] + O (water): nitration of the aromatic ring with nitric acid, -28.3